**Conformers (computed, gas phase, atoms numbered as in the SMILES, hydrogens last, machine-learned potential, ±0.4 kJ/mol)**

OBCCCl

| conformer | shape | relative energy (kJ/mol) |
| --- | --- | --- |
| 1 | H6-O1-B2-C3 -180°; O1-B2-C3-C4 -2°; B2-C3-C4-Cl5 179° | 0.00 |
| 2 | H6-O1-B2-C3 178°; O1-B2-C3-C4 147°; B2-C3-C4-Cl5 -60° | 2.39 |
| 3 | H6-O1-B2-C3 -178°; O1-B2-C3-C4 -20°; B2-C3-C4-Cl5 -70° | 2.86 |
| 4 | H6-O1-B2-C3 -179°; O1-B2-C3-C4 -170°; B2-C3-C4-Cl5 -179° | 5.21 |
| 5 | H6-O1-B2-C3 -4°; O1-B2-C3-C4 139°; B2-C3-C4-Cl5 -61° | 5.66 |

OBCCO

| conformer | shape | relative energy (kJ/mol) |
| --- | --- | --- |
| 1 | H6-O1-B2-C3 -3°; O1-B2-C3-C4 -20°; B2-C3-C4-O5 52°; C3-C4-O5-H12 69°; hydrogen bond O1-H···O5 1.94 Å | 0.00 |
| 2 | H6-O1-B2-C3 180°; O1-B2-C3-C4 3°; B2-C3-C4-O5 -61°; C3-C4-O5-H12 66°; hydrogen bond O5-H···O1 2.19 Å | 5.18 |
| 3 | H6-O1-B2-C3 -179°; O1-B2-C3-C4 -141°; B2-C3-C4-O5 57°; C3-C4-O5-H12 -178° | 10.84 |
| 4 | H6-O1-B2-C3 -3°; O1-B2-C3-C4 132°; B2-C3-C4-O5 -59°; C3-C4-O5-H12 177° | 12.43 |
| 5 | H6-O1-B2-C3 -178°; O1-B2-C3-C4 -32°; B2-C3-C4-O5 -65°; C3-C4-O5-H12 -67° | 15.02 |

OBC[SiH3]

| conformer | shape | relative energy (kJ/mol) |
| --- | --- | --- |
| 1 | H5-O1-B2-C3 -178°; O1-B2-C3-Si4 96° | 0.00 |
| 2 | H5-O1-B2-C3 178°; O1-B2-C3-Si4 -101° | 0.00 |
| 3 | H5-O1-B2-C3 -2°; O1-B2-C3-Si4 -97° | 3.23 |
| 4 | H5-O1-B2-C3 2°; O1-B2-C3-Si4 91° | 3.35 |